**Tautomers, calculated (gas phase, 298.15 K, from a machine-learned potential, ±0.6 kcal/mol)**

{"tautomer_a": "CC(=O)Oc1cc(Cc2ccccc2)n[nH]1", "tautomer_b": "C=C(O)Oc1cc(Cc2ccccc2)[nH]n1", "delta_h_a_to_b_kcal_per_mol": 21.9, "delta_g_a_to_b_kcal_per_mol": 22.7}
{"tautomer_a": "CC(=O)Oc1cc(Cc2ccccc2)n[nH]1", "tautomer_b": "C=C(O)Oc1cc(Cc2ccccc2)n[nH]1", "delta_h_a_to_b_kcal_per_mol": 27.2, "delta_g_a_to_b_kcal_per_mol": 27.6}
{"tautomer_a": "CC(=O)Oc1cc(Cc2ccccc2)n[nH]1", "tautomer_b": "CC(=O)Oc1cc(Cc2ccccc2)[nH]n1", "delta_h_a_to_b_kcal_per_mol": -0.8, "delta_g_a_to_b_kcal_per_mol": -0.9}
{"tautomer_a": "CC(=O)Oc1cc(F)n[nH]1", "tautomer_b": "C=C(O)Oc1cc(F)[nH]n1", "delta_h_a_to_b_kcal_per_mol": 26.1, "delta_g_a_to_b_kcal_per_mol": 26.8}
{"tautomer_a": "CC(=O)Oc1cc(F)n[nH]1", "tautomer_b": "CC(=O)Oc1cc(F)[nH]n1", "delta_h_a_to_b_kcal_per_mol": 2.9, "delta_g_a_to_b_kcal_per_mol": 2.7}
{"tautomer_a": "CC(=O)Oc1cc(F)n[nH]1", "tautomer_b": "C=C(O)Oc1cc(F)n[nH]1", "delta_h_a_to_b_kcal_per_mol": 27.7, "delta_g_a_to_b_kcal_per_mol": 27.6}
{"tautomer_a": "CC(=O)Oc1cc(OC(F)(F)F)n[nH]1", "tautomer_b": "C=C(O)Oc1cc(OC(F)(F)F)[nH]n1", "delta_h_a_to_b_kcal_per_mol": 25.6, "delta_g_a_to_b_kcal_per_mol": 26.2}
{"tautomer_a": "CC(=O)Oc1cc(OC(F)(F)F)n[nH]1", "tautomer_b": "C=C(O)Oc1cc(OC(F)(F)F)n[nH]1", "delta_h_a_to_b_kcal_per_mol": 27.7, "delta_g_a_to_b_kcal_per_mol": 27.9}
{"tautomer_a": "CC(=O)Oc1cc(OC(F)(F)F)n[nH]1", "tautomer_b": "CC(=O)Oc1cc(OC(F)(F)F)[nH]n1", "delta_h_a_to_b_kcal_per_mol": 2.0, "delta_g_a_to_b_kcal_per_mol": 1.7}
{"tautomer_a": "CC(=O)Oc1cc(S(C)(=O)=O)[nH]n1", "tautomer_b": "CC(=O)Oc1cc(S(C)(=O)=O)n[nH]1", "delta_h_a_to_b_kcal_per_mol": 0.8, "delta_g_a_to_b_kcal_per_mol": 1.0}
{"tautomer_a": "CC(=O)Oc1cc(S(C)(=O)=O)[nH]n1", "tautomer_b": "C=C(O)Oc1cc(S(C)(=O)=O)n[nH]1", "delta_h_a_to_b_kcal_per_mol": 28.6, "delta_g_a_to_b_kcal_per_mol": 29.0}
{"tautomer_a": "CC(=O)Oc1cc(S(C)(=O)=O)[nH]n1", "tautomer_b": "C=C(O)Oc1cc(S(C)(=O)=O)[nH]n1", "delta_h_a_to_b_kcal_per_mol": 24.3, "delta_g_a_to_b_kcal_per_mol": 25.3}
{"tautomer_a": "CC(=O)Oc1cc([N+](=O)[O-])n[nH]1", "tautomer_b": "C=C(O)OC1=CC(=[N+]([O-])O)N=N1", "delta_h_a_to_b_kcal_per_mol": 48.7, "delta_g_a_to_b_kcal_per_mol": 49.7}
{"tautomer_a": "CC(=O)Oc1cc([N+](=O)[O-])n[nH]1", "tautomer_b": "CC(=O)OC1=CC([N+](=O)[O-])N=N1", "delta_h_a_to_b_kcal_per_mol": 28.0, "delta_g_a_to_b_kcal_per_mol": 27.6}
{"tautomer_a": "CC(=O)Oc1cc([N+](=O)[O-])n[nH]1", "tautomer_b": "CC(=O)OC1=CC(=[N+]([O-])O)N=N1", "delta_h_a_to_b_kcal_per_mol": 23.0, "delta_g_a_to_b_kcal_per_mol": 23.2}
{"tautomer_a": "CC(=O)Oc1cc([N+](=O)[O-])n[nH]1", "tautomer_b": "C=C(O)OC1=CC([N+](=O)[O-])N=N1", "delta_h_a_to_b_kcal_per_mol": 54.3, "delta_g_a_to_b_kcal_per_mol": 54.2}
{"tautomer_a": "CC(=O)c1cc(-c2ccc(N)cc2)[nH]n1", "tautomer_b": "CC(=O)C1=NN=C(c2ccc(N)cc2)C1", "delta_h_a_to_b_kcal_per_mol": 18.0, "delta_g_a_to_b_kcal_per_mol": 17.8}
{"tautomer_a": "CC(=O)c1cc(-c2ccc(N)cc2)[nH]n1", "tautomer_b": "CC(=O)C1=CC(=C2C=CC(=N)C=C2)NN1", "delta_h_a_to_b_kcal_per_mol": 44.8, "delta_g_a_to_b_kcal_per_mol": 45.0}
{"tautomer_a": "CC(=O)c1cc(-c2ccc(N)cc2)[nH]n1", "tautomer_b": "CC(=O)c1cc(-c2ccc(N)cc2)n[nH]1", "delta_h_a_to_b_kcal_per_mol": -0.9, "delta_g_a_to_b_kcal_per_mol": -0.8}
{"tautomer_a": "CC(=O)c1cc(-c2ccc(N)cc2)[nH]n1", "tautomer_b": "CC(=O)C1CC(=C2C=CC(=N)C=C2)N=N1", "delta_h_a_to_b_kcal_per_mol": 46.5, "delta_g_a_to_b_kcal_per_mol": 46.7}